Bond dissociation enthalpies, calculated (gas phase, 298.15 K, ±0.5 kcal/mol)

**Nc1ccc(NC(=O)NC23CCCNCSC2CCSC3)cc1Br**

bond: radicals formed | bond dissociation enthalpy (kcal/mol)
- C-N: amino radical ([NH2]) + O=C(Nc1cc[c]c(Br)c1)NC12CCCNCSC1CCSC2 | 106.6
- C-N: Nc1cc[c]cc1Br + [NH]C(=O)NC12CCCNCSC1CCSC2 | 105.8
- C-N: [NH]c1ccc(N)c(Br)c1 + O=[C]NC12CCCNCSC1CCSC2 | 76.0
- C-N: Nc1ccc(N[C]=O)cc1Br + [NH]C12CCCNCSC1CCSC2 | 95.2
- C-N: [NH]C(=O)Nc1ccc(N)c(Br)c1 + C1CNCSC2CCSC[C]2C1 | 86.8
- C-Br: Nc1[c]cc(NC(=O)NC23CCCNCSC2CCSC3)cc1 + bromine atom ([Br]) | 83.5
- N-H: [NH]c1ccc(NC(=O)NC23CCCNCSC2CCSC3)cc1Br + hydrogen atom ([H]) | 89.2
- C-H: Nc1[c]cc(NC(=O)NC23CCCNCSC2CCSC3)cc1Br + hydrogen atom ([H]) | 113.2
- C-H: Nc1c[c]c(NC(=O)NC23CCCNCSC2CCSC3)cc1Br + hydrogen atom ([H]) | 111.4
- N-H: Nc1ccc([N]C(=O)NC23CCCNCSC2CCSC3)cc1Br + hydrogen atom ([H]) | 87.6
- N-H: Nc1ccc(NC(=O)[N]C23CCCNCSC2CCSC3)cc1Br + hydrogen atom ([H]) | 102.3
- C-H: Nc1ccc(NC(=O)NC23[CH]CCNCSC2CCSC3)cc1Br + hydrogen atom ([H]) | 97.7
- C-H: Nc1ccc(NC(=O)NC23C[CH]CNCSC2CCSC3)cc1Br + hydrogen atom ([H]) | 94.1
- C-H: Nc1ccc(NC(=O)NC23CC[CH]NCSC2CCSC3)cc1Br + hydrogen atom ([H]) | 94.1
- N-H: Nc1ccc(NC(=O)NC23CCC[N]CSC2CCSC3)cc1Br + hydrogen atom ([H]) | 92.3
- C-H: Nc1ccc(NC(=O)NC23CCCN[CH]SC2CCSC3)cc1Br + hydrogen atom ([H]) | 87.8
- C-H: Nc1ccc(NC(=O)NC23CCCNCS[C]2CCSC3)cc1Br + hydrogen atom ([H]) | 95.2
- C-H: Nc1ccc(NC(=O)NC23CCCNCSC2[CH]CSC3)cc1Br + hydrogen atom ([H]) | 97.8
- C-H: Nc1ccc(NC(=O)NC23CCCNCSC2C[CH]SC3)cc1Br + hydrogen atom ([H]) | 94.3
- C-H: Nc1ccc(NC(=O)NC23[CH]SCCC2SCNCCC3)cc1Br + hydrogen atom ([H]) | 96.3
- C-H: Nc1ccc(NC(=O)NC23CCCNCSC2CCSC3)[c]c1Br + hydrogen atom ([H]) | 114.5

**[SiH3]c1cc[nH]n1**

- C-Si: [SiH3] + [c]1cc[nH]n1 | 103.6
- Si-H: [SiH2]c1cc[nH]n1 + hydrogen atom ([H]) | 90.9
- C-H: [SiH3]c1[c]c[nH]n1 + hydrogen atom ([H]) | 120.3
- C-H: [SiH3]c1c[c][nH]n1 + hydrogen atom ([H]) | 119.6
- N-H: [SiH3]C1=N[N]C=C1 + hydrogen atom ([H]) | 108.4

**CN(C)C(CC(N)=O)C(=O)NCC(F)(F)F**

- C-N: methyl radical ([CH3]) + C[N]C(CC(N)=O)C(=O)NCC(F)(F)F | 79.1
- C-N: C[N]C + NC(=O)C[CH]C(=O)NCC(F)(F)F | 75.2
- C-C: CN(C)[CH]C(=O)NCC(F)(F)F + [CH2]C(N)=O | 77.8
- C-C: [CH2]C(C(=O)NCC(F)(F)F)N(C)C + N[C]=O | 90.1
- C-N: CN(C)C(C[C]=O)C(=O)NCC(F)(F)F + amino radical ([NH2]) | 101.5
- C-C: CN(C)[CH]CC(N)=O + O=[C]NCC(F)(F)F | 83.9
- C-N: CN(C)C([C]=O)CC(N)=O + [NH]CC(F)(F)F | 100.9
- C-N: CN(C)C(CC(N)=O)C([NH])=O + [CH2]C(F)(F)F | 102.2
- C-C: [CH2]NC(=O)C(CC(N)=O)N(C)C + F[C](F)F | 92.6
- C-F: CN(C)C(CC(N)=O)C(=O)NC[C](F)F + fluorine atom ([F]) | 128.1
- C-H: [CH2]N(C)C(CC(N)=O)C(=O)NCC(F)(F)F + hydrogen atom ([H]) | 94.1
- C-H: CN(C)[C](CC(N)=O)C(=O)NCC(F)(F)F + hydrogen atom ([H]) | 85.0
- C-H: CN(C)C([CH]C(N)=O)C(=O)NCC(F)(F)F + hydrogen atom ([H]) | 97.9
- N-H: CN(C)C(CC([NH])=O)C(=O)NCC(F)(F)F + hydrogen atom ([H]) | 112.7
- N-H: CN(C)C(CC(N)=O)C(=O)[N]CC(F)(F)F + hydrogen atom ([H]) | 113.0
- C-H: CN(C)C(CC(N)=O)C(=O)N[CH]C(F)(F)F + hydrogen atom ([H]) | 94.9

**CC(CCBr)Cc1ccccc1**

- C-C: methyl radical ([CH3]) + BrCC[CH]Cc1ccccc1 | 88.8
- C-C: C[CH]Cc1ccccc1 + [CH2]CBr | 86.7
- C-C: [CH2]C(C)Cc1ccccc1 + [CH2]Br | 90.1
- C-Br: [CH2]CC(C)Cc1ccccc1 + bromine atom ([Br]) | 71.3
- C-C: C[CH]CCBr + benzyl radical ([CH2]c1ccccc1) | 76.6
- C-C: [CH2]C(C)CCBr + phenyl radical ([c]1ccccc1) | 103.3
- C-H: [CH2]C(CCBr)Cc1ccccc1 + hydrogen atom ([H]) | 101.9
- C-H: C[C](CCBr)Cc1ccccc1 + hydrogen atom ([H]) | 96.5
- C-H: CC([CH]CBr)Cc1ccccc1 + hydrogen atom ([H]) | 96.3
- C-H: CC(C[CH]Br)Cc1ccccc1 + hydrogen atom ([H]) | 98.1
- C-H: CC([CH]c1ccccc1)CCBr + hydrogen atom ([H]) | 87.4
- C-H: CC(CCBr)Cc1[c]cccc1 + hydrogen atom ([H]) | 112.5
- C-H: CC(CCBr)Cc1c[c]ccc1 + hydrogen atom ([H]) | 112.5
- C-H: CC(CCBr)Cc1cc[c]cc1 + hydrogen atom ([H]) | 112.9

**NC(=O)C1CCC(C2CC2)C1**

- C-N: amino radical ([NH2]) + O=[C]C1CCC(C2CC2)C1 | 98.5
- C-C: N[C]=O + [CH]1CCC(C2CC2)C1 | 84.6
- C-C: NC(=O)C1C[CH]CC1 + [CH]1CC1 | 96.4
- N-H: [NH]C(=O)C1CCC(C2CC2)C1 + hydrogen atom ([H]) | 112.1
- C-H: NC(=O)[C]1CCC(C2CC2)C1 + hydrogen atom ([H]) | 90.5
- C-H: NC(=O)C1[CH]CC(C2CC2)C1 + hydrogen atom ([H]) | 97.2
- C-H: NC(=O)C1C[CH]C(C2CC2)C1 + hydrogen atom ([H]) | 97.5
- C-H: NC(=O)C1CC[C](C2CC2)C1 + hydrogen atom ([H]) | 94.3
- C-H: NC(=O)C1CCC([C]2CC2)C1 + hydrogen atom ([H]) | 106.5
- C-H: NC(=O)C1CCC(C2[CH]C2)C1 + hydrogen atom ([H]) | 109.0
- C-H: NC(=O)C1[CH]C(C2CC2)CC1 + hydrogen atom ([H]) | 97.1

**C=CCNC(=O)C(C)N**

- C-C: vinyl radical ([CH]=C) + [CH2]NC(=O)C(C)N | 93.2
- C-N: allyl radical ([CH2]C=C) + CC(N)C([NH])=O | 83.0
- C-N: C=CC[NH] + CC(N)[C]=O | 98.2
- C-C: C=CCN[C]=O + C[CH]N | 82.7
- C-C: C=CCNC(=O)[CH]N + methyl radical ([CH3]) | 78.5
- C-N: C=CCNC(=O)[CH]C + amino radical ([NH2]) | 82.5
- C-H: [CH]=CCNC(=O)C(C)N + hydrogen atom ([H]) | 111.5
- C-H: C=[C]CNC(=O)C(C)N + hydrogen atom ([H]) | 108.9
- C-H: C=C[CH]NC(=O)C(C)N + hydrogen atom ([H]) | 78.7
- N-H: C=CC[N]C(=O)C(C)N + hydrogen atom ([H]) | 109.7
- C-H: C=CCNC(=O)[C](C)N + hydrogen atom ([H]) | 83.1
- C-H: [CH2]C(N)C(=O)NCC=C + hydrogen atom ([H]) | 102.2
- N-H: C=CCNC(=O)C(C)[NH] + hydrogen atom ([H]) | 100.5